# Computed reaction enthalpies from bond strengths (isolated molecules, 298.15 K, bond dissociation enthalpies in kJ/mol, from a machine-learned potential, ±3 kJ/mol)

C#CCC1COC(=O)C1c1ccc(C#N)cc1 + chlorine (ClCl) -> C#CCC1COC(=O)C1Cl + N#Cc1ccc(Cl)cc1; broken C-C in C#CCC1COC(=O)C1c1ccc(C#N)cc1 416.2, Cl-Cl in chlorine (ClCl) 242.0; formed C-Cl in C#CCC1COC(=O)C1Cl 322.1, C-Cl in N#Cc1ccc(Cl)cc1 404.0; ΔH 658.2 - 726.1 = -67.9 kJ/mol